Computed conformers (isolated molecules, atoms numbered as in the SMILES, hydrogens last, from a machine-learned potential, ±0.1 kcal/mol)

CC(=O)OCNS(=O)(=O)CCN

{"conformer": "1", "shape": "C1-C2-O4-C5 177°; C2-O4-C5-N6 -66°; O4-C5-N6-S7 -69°; C5-N6-S7-O8 112°; N6-S7-C10-C11 68°; hydrogen bond N6-H···O3 2.29 Å", "energy_above_the_lowest_kcal_per_mol": 0.00}
{"conformer": "2", "shape": "C1-C2-O4-C5 -179°; C2-O4-C5-N6 67°; O4-C5-N6-S7 75°; C5-N6-S7-O8 -129°; N6-S7-C10-C11 63°", "energy_above_the_lowest_kcal_per_mol": 0.07}
{"conformer": "3", "shape": "C1-C2-O4-C5 -178°; C2-O4-C5-N6 66°; O4-C5-N6-S7 72°; C5-N6-S7-O8 -120°; N6-S7-C10-C11 65°; hydrogen bond N6-H···O3 2.29 Å", "energy_above_the_lowest_kcal_per_mol": 0.16}
{"conformer": "4", "shape": "C1-C2-O4-C5 180°; C2-O4-C5-N6 178°; O4-C5-N6-S7 79°; C5-N6-S7-O8 40°; N6-S7-C10-C11 177°", "energy_above_the_lowest_kcal_per_mol": 1.62}
{"conformer": "5", "shape": "C1-C2-O4-C5 179°; C2-O4-C5-N6 174°; O4-C5-N6-S7 79°; C5-N6-S7-O8 40°; N6-S7-C10-C11 -179°", "energy_above_the_lowest_kcal_per_mol": 2.02}

COc1c[nH]nc1Cl

{"conformer": "1", "shape": "C1-O2-C3-C4 0°", "energy_above_the_lowest_kcal_per_mol": 0.00}
{"conformer": "2", "shape": "C1-O2-C3-C4 111°", "energy_above_the_lowest_kcal_per_mol": 0.88}

CO[C@@H](NN)[Si](C)(C)COc1nnn[nH]1

{"conformer": "1", "shape": "C1-O2-C3-N4 108°; O2-C3-N4-N5 -64°; C3-N4-N5-H21 -159°; O2-C3-Si6-C7 164°; C3-Si6-C9-O10 111°", "energy_above_the_lowest_kcal_per_mol": 0.00}
{"conformer": "2", "shape": "C1-O2-C3-N4 131°; O2-C3-N4-N5 -64°; C3-N4-N5-H21 -162°; O2-C3-Si6-C7 177°; C3-Si6-C9-O10 26°", "energy_above_the_lowest_kcal_per_mol": 0.37}
{"conformer": "3", "shape": "C1-O2-C3-N4 132°; O2-C3-N4-N5 -54°; C3-N4-N5-H21 34°; O2-C3-Si6-C7 58°; C3-Si6-C9-O10 -65°", "energy_above_the_lowest_kcal_per_mol": 0.64}
{"conformer": "4", "shape": "C1-O2-C3-N4 137°; O2-C3-N4-N5 -56°; C3-N4-N5-H21 33°; O2-C3-Si6-C7 -68°; C3-Si6-C9-O10 -179°", "energy_above_the_lowest_kcal_per_mol": 1.13}
{"conformer": "5", "shape": "C1-O2-C3-N4 120°; O2-C3-N4-N5 -63°; C3-N4-N5-H21 -161°; O2-C3-Si6-C7 -67°; C3-Si6-C9-O10 -58°", "energy_above_the_lowest_kcal_per_mol": 1.16}

C1CC[C@@]23CCC[C@H]2CN[C@H]3C1

{"conformer": "1", "shape": "C5 on C4 axial; C8 on C4 equatorial; N10 on C11 axial", "energy_above_the_lowest_kcal_per_mol": 0.00}
{"conformer": "2", "shape": "differs in other angles", "energy_above_the_lowest_kcal_per_mol": 4.86}

CC(C)(C)C(=O)/C=C\[C@@H](N)O

{"conformer": "1", "shape": "C1-C2-C5-O6 -5°; C2-C5-C7-C8 -159°; C7-C8-C9-N10 163°; C8-C9-N10-H24 -177°; C8-C9-O11-H26 70°; hydrogen bond O11-H···O6 2.01 Å", "energy_above_the_lowest_kcal_per_mol": 0.00}
{"conformer": "2", "shape": "C1-C2-C5-O6 -4°; C2-C5-C7-C8 -177°; C7-C8-C9-N10 -82°; C8-C9-N10-H24 -176°; C8-C9-O11-H26 -63°; hydrogen bond O11-H···O6 1.84 Å", "energy_above_the_lowest_kcal_per_mol": 1.02}
{"conformer": "3", "shape": "C1-C2-C5-O6 124°; C2-C5-C7-C8 163°; C7-C8-C9-N10 81°; C8-C9-N10-H24 43°; C8-C9-O11-H26 -167°", "energy_above_the_lowest_kcal_per_mol": 1.20}

CCCO[C@@H]1Cc2c(/C=N/O)c(CN)cc(OC)c21

{"conformer": "1", "shape": "C1-C2-C3-O4 -63°; C2-C3-O4-C5 179°; C3-O4-C5-C6 60°; C7-C8-C9-N10 -7°; C9-N10-O11-H31 180°", "energy_above_the_lowest_kcal_per_mol": 0.00}
{"conformer": "2", "shape": "C1-C2-C3-O4 -179°; C2-C3-O4-C5 -179°; C3-O4-C5-C6 -75°; C7-C8-C9-N10 9°; C9-N10-O11-H31 -180°", "energy_above_the_lowest_kcal_per_mol": 0.12}
{"conformer": "3", "shape": "C1-C2-C3-O4 64°; C2-C3-O4-C5 -176°; C3-O4-C5-C6 177°; C7-C8-C9-N10 169°; C9-N10-O11-H31 -179°; hydrogen bond N14-H···N10 2.29 Å", "energy_above_the_lowest_kcal_per_mol": 0.42}
{"conformer": "4", "shape": "C1-C2-C3-O4 177°; C2-C3-O4-C5 63°; C3-O4-C5-C6 158°; C7-C8-C9-N10 168°; C9-N10-O11-H31 -180°; hydrogen bond N14-H···N10 2.29 Å", "energy_above_the_lowest_kcal_per_mol": 1.37}
{"conformer": "5", "shape": "C1-C2-C3-O4 -179°; C2-C3-O4-C5 -176°; C3-O4-C5-C6 61°; C7-C8-C9-N10 2°; C9-N10-O11-H31 -180°", "energy_above_the_lowest_kcal_per_mol": 1.40}